Conformers (calculated, isolated molecules, atoms numbered as in the SMILES, hydrogens last, ±0.004 eV)

CN(C)C[C@@H](C=O)[C@H]1CO1:

| conformer | shape | relative energy (eV) |
| --- | --- | --- |
| 1 | C1-N2-C4-C5 167°; N2-C4-C5-C6 -176°; C4-C5-C6-O7 0°; C4-C5-C8-C9 105° | 0.000 |
| 2 | C1-N2-C4-C5 -166°; N2-C4-C5-C6 54°; C4-C5-C6-O7 83°; C4-C5-C8-C9 87° | 0.033 |
| 3 | C1-N2-C4-C5 -159°; N2-C4-C5-C6 73°; C4-C5-C6-O7 132°; C4-C5-C8-C9 -21° | 0.043 |
| 4 | C1-N2-C4-C5 -171°; N2-C4-C5-C6 -85°; C4-C5-C6-O7 -30°; C4-C5-C8-C9 94° | 0.043 |
| 5 | C1-N2-C4-C5 -67°; N2-C4-C5-C6 83°; C4-C5-C6-O7 -152°; C4-C5-C8-C9 -158° | 0.068 |

C[S@@](=O)/C=C/Cc1ccc(F)cc1:

| conformer | shape | relative energy (eV) |
| --- | --- | --- |
| 1 | C1-S2-C4-C5 -119°; C4-C5-C6-C7 -2°; C5-C6-C7-C8 89° | 0.000 |
| 2 | C1-S2-C4-C5 -116°; C4-C5-C6-C7 -119°; C5-C6-C7-C8 -97° | 0.046 |
| 3 | C1-S2-C4-C5 -119°; C4-C5-C6-C7 117°; C5-C6-C7-C8 -68° | 0.046 |
| 4 | C1-S2-C4-C5 -118°; C4-C5-C6-C7 -121°; C5-C6-C7-C8 99° | 0.050 |

CC(=O)O[C@@H]1N[C@@H]1[S@@](C)=O:

| conformer | shape | relative energy (eV) |
| --- | --- | --- |
| 1 | C1-C2-O4-C5 177°; C2-O4-C5-N6 -89°; N6-C7-S8-C9 76° | 0.000 |
| 2 | C1-C2-O4-C5 -172°; C2-O4-C5-N6 147°; N6-C7-S8-C9 -168° | 0.038 |
| 3 | C1-C2-O4-C5 -176°; C2-O4-C5-N6 175°; N6-C7-S8-C9 78° | 0.055 |
| 4 | C1-C2-O4-C5 -168°; C2-O4-C5-N6 169°; N6-C7-S8-C9 112° | 0.079 |

CC(=O)O[C@@H]1N[C@@H]1[S@](C)=O:

| conformer | shape | relative energy (eV) |
| --- | --- | --- |
| 1 | C1-C2-O4-C5 -178°; C2-O4-C5-N6 155°; N6-C7-S8-C9 107°; hydrogen bond N6-H···O10 2.12 Å | 0.000 |
| 2 | C1-C2-O4-C5 -179°; C2-O4-C5-N6 151°; N6-C7-S8-C9 -170° | 0.060 |

CC(=O)O[C@@H]1N[C@H]1[S@](C)=O:

| conformer | shape | relative energy (eV) |
| --- | --- | --- |
| 1 | C1-C2-O4-C5 178°; C2-O4-C5-N6 157°; N6-C7-S8-C9 142° | 0.000 |
| 2 | C1-C2-O4-C5 177°; C2-O4-C5-N6 -90°; N6-C7-S8-C9 -83° | 0.160 |
| 3 | C1-C2-O4-C5 175°; C2-O4-C5-N6 153°; N6-C7-S8-C9 161° | 0.183 |
| 4 | C1-C2-O4-C5 -177°; C2-O4-C5-N6 -96°; N6-C7-S8-C9 -74° | 0.195 |
| 5 | C1-C2-O4-C5 -180°; C2-O4-C5-N6 -179°; N6-C7-S8-C9 -71° | 0.217 |